# Conformers (calculated, gas phase, atoms numbered as in the SMILES, hydrogens last, ±0.1 kcal/mol)

## O=C(N[C@@]12CCC[C@@H]1CCS2)[C@@]12CCO[C@H]1CC[C@@H](B(O)O)CC2

conformer  shape                                                                                                                                 relative energy (kcal/mol)
1          O1-C2-N3-C4 -13°; C2-N3-C4-C5 66°; O1-C2-C12-C13 100°; C18-C19-B20-O21 -155°; C19-B20-O21-H47 -177°; hydrogen bond N3-H···O15 2.04 Å  0.00
2          O1-C2-N3-C4 5°; C2-N3-C4-C5 -63°; O1-C2-C12-C13 106°; C18-C19-B20-O21 -167°; C19-B20-O21-H47 -178°; hydrogen bond N3-H···O15 2.05 Å   2.05
3          O1-C2-N3-C4 3°; C2-N3-C4-C5 -58°; O1-C2-C12-C13 105°; C18-C19-B20-O21 -177°; C19-B20-O21-H47 -179°; hydrogen bond N3-H···O15 2.05 Å   2.31
4          O1-C2-N3-C4 -12°; C2-N3-C4-C5 66°; O1-C2-C12-C13 98°; C18-C19-B20-O21 168°; C19-B20-O21-H47 178°; hydrogen bond N3-H···O15 2.03 Å     2.90
5          O1-C2-N3-C4 -11°; C2-N3-C4-C5 66°; O1-C2-C12-C13 86°; C18-C19-B20-O21 24°; C19-B20-O21-H47 177°; hydrogen bond N3-H···O15 1.95 Å      3.45

## O=C(N[C@@]12CCC[C@@H]1CCS2)[C@]12CCO[C@@H]1CC[C@H](B(O)O)CC2

conformer  shape                                                                                                                                 relative energy (kcal/mol)
1          O1-C2-N3-C4 -10°; C2-N3-C4-C5 64°; O1-C2-C12-C13 -113°; C18-C19-B20-O21 120°; C19-B20-O21-H47 180°; hydrogen bond N3-H···O15 2.02 Å   0.00
2          O1-C2-N3-C4 -10°; C2-N3-C4-C5 64°; O1-C2-C12-C13 -112°; C18-C19-B20-O21 143°; C19-B20-O21-H47 -3°; hydrogen bond N3-H···O15 2.03 Å    2.29
3          O1-C2-N3-C4 -2°; C2-N3-C4-C5 -63°; O1-C2-C12-C13 -104°; C18-C19-B20-O21 -106°; C19-B20-O21-H47 178°; hydrogen bond N3-H···O15 2.04 Å  2.30

## O=C(N[C@@]12CCC[C@@H]1S[C@@H]1COCC[C@@H]1C2)[C@@H]1CCCS1

conformer  shape                                                 relative energy (kcal/mol)
1          O1-C2-N3-C4 -2°; C2-N3-C4-C5 58°; O1-C2-C17-C18 -77°  0.00
2          O1-C2-N3-C4 8°; C2-N3-C4-C5 180°; O1-C2-C17-C18 26°   0.76
3          O1-C2-N3-C4 -4°; C2-N3-C4-C5 59°; O1-C2-C17-C18 -65°  0.91
4          O1-C2-N3-C4 5°; C2-N3-C4-C5 -59°; O1-C2-C17-C18 -62°  1.12
5          O1-C2-N3-C4 1°; C2-N3-C4-C5 62°; O1-C2-C17-C18 -79°   2.48